Reaction energies, computed (gas phase, 298.15 K, ±0.6 to 1.2 kcal/mol):

reaction: type | heat of reaction (kcal/mol) | ΔG (kcal/mol) | log10 K
COC(CCC#N)OC + ClCl ⇌ COC(CC(Cl)C#N)OC + Cl: chlorination of a saturated carbon | -23.3 | -23.1 | 16.9
FC(F)c1ccsc1 + ClCl ⇌ FC(F)c1cscc1Cl + Cl: chlorination of the aromatic ring | -26.8 | -26.3 | 19.3
O=C(CCc1ccccc1)OO[N+](=O)[O-] + ClCl ⇌ O=C(CCc1ccccc1Cl)OO[N+](=O)[O-] + Cl: chlorination of the aromatic ring | -30.4 | -29.4 | 21.6
CCCC=NCS(C)(=O)=O + [H][H] ⇌ CCCCNCS(C)(=O)=O: hydrogenation of the C=N bond | -19.8 | -11.5 | 8.5
CS(=O)(=O)c1nc(C(=O)O)c(NC(=O)c2nnn[nH]2)cc1B(O)O + ClCl ⇌ O=C(Nc1cc(B(O)O)c(S(=O)(=O)CCl)nc1C(=O)O)c1nnn[nH]1 + Cl: chlorination of a saturated carbon | -24.1 | -22.9 | 16.8
CS(=O)(=O)c1cocc1C1CC1 + O[N+](=O)[O-] ⇌ CS(=O)(=O)c1coc([N+](=O)[O-])c1C1CC1 + O: nitration of the aromatic ring with nitric acid | -21.4 | -19.9 | 14.6
N#Cc1ccc(C2=CC2c2ccccc2)cc1 + Br ⇌ N#Cc1ccc(C2C(Br)C2c2ccccc2)cc1: addition of hydrogen bromide to the C=C bond | -32.5 | -21.1 | 15.5
C1CC2CCSC2O1 + OO ⇌ O=S1CCC2CCOC21 + O: oxidation of the sulfur atom with hydrogen peroxide | -50.6 | -49.2 | 36.1
NC(=O)c1cccc(NC(=O)CO)c1 + ClCl ⇌ NC(=O)c1cccc(NC(=O)C(O)Cl)c1 + Cl: chlorination of a saturated carbon | -31.7 | -30.6 | 22.4
O=CC(C=Cc1ccncc1)C1CC1 + Br ⇌ O=CC(C(Br)Cc1ccncc1)C1CC1: addition of hydrogen bromide to the C=C bond | -16.1 | -4.7 | 3.5
CS(=O)(=O)CNC(=O)OCCc1ccccc1 + O ⇌ CS(=O)(=O)CNC(=O)O + OCCc1ccccc1: hydrolysis of the C(=O)-O bond | 3.8 | 1.4 | -1.0